# Computed isomers of C12H12O2 (gas phase, 298.15 K, machine-learned potential, ±0.6 kcal/mol)

{"isomer": "C=C(/C=C/c1ccccc1)CC(=O)O", "relative_enthalpy_kcal_per_mol": 0.0}
{"isomer": "O=C/C=C(/Oc1ccccc1)C1CC1", "relative_enthalpy_kcal_per_mol": 36.8}
{"isomer": "O=C[C@H]1C[C@@H]1/C=C\\Oc1ccccc1", "relative_enthalpy_kcal_per_mol": 40.1}
{"isomer": "O=C(O)/C=C/[C@H]1C[C@@H]1c1ccccc1", "relative_enthalpy_kcal_per_mol": 8.4}
{"isomer": "O=C(O)[C@H]1C[C@H]1/C=C/c1ccccc1", "relative_enthalpy_kcal_per_mol": 7.4}
{"isomer": "C=C(/C=C/C=O)c1ccc(OC)cc1", "relative_enthalpy_kcal_per_mol": 30.6}
{"isomer": "c1coc([C@H]2CC[C@@H]2c2ccco2)c1", "relative_enthalpy_kcal_per_mol": 38.9}
{"isomer": "C=C(/C=C/[C@H]1CO1)Oc1ccccc1", "relative_enthalpy_kcal_per_mol": 54.1}